**Conformers of C[C@H]1[C@@H](C(F)(F)F)C[C@@]1(S)NCCOC1CCCCC1 (computed, isolated molecules, atoms numbered as in the SMILES, hydrogens last, from a machine-learned potential, ±0.1 kcal/mol)**

conformer	shape	energy above the lowest (kcal/mol)
1	C2-C3-C4-F5 53°; C8-C9-S10-H28 -178°; C8-C9-N11-C12 -62°; C9-N11-C12-C13 173°; N11-C12-C13-O14 -62°; O14 on C15 axial	0.00
2	C2-C3-C4-F5 -178°; C8-C9-S10-H28 52°; C8-C9-N11-C12 -71°; C9-N11-C12-C13 64°; N11-C12-C13-O14 50°; O14 on C15 axial	1.26
3	C2-C3-C4-F5 61°; C8-C9-S10-H28 63°; C8-C9-N11-C12 -62°; C9-N11-C12-C13 -174°; N11-C12-C13-O14 -56°; O14 on C15 equatorial	2.07
4	C2-C3-C4-F5 61°; C8-C9-S10-H28 65°; C8-C9-N11-C12 175°; C9-N11-C12-C13 103°; N11-C12-C13-O14 176°; O14 on C15 equatorial	2.67
5	C2-C3-C4-F5 -68°; C8-C9-S10-H28 179°; C8-C9-N11-C12 -56°; C9-N11-C12-C13 -173°; N11-C12-C13-O14 -172°; O14 on C15 axial	4.16